# Conformers (calculated, isolated molecules, atoms numbered as in the SMILES, hydrogens last, machine-learned potential, ±0.1 kcal/mol)

## CC(C)(C)C1=CCC[C@H]1C(=O)O

| conformer | shape | energy above the lowest (kcal/mol) |
| --- | --- | --- |
| 1 | C1-C2-C5-C6 -127°; C8-C9-C10-O11 70°; C9-C10-O12-H28 177° | 0.00 |
| 2 | C1-C2-C5-C6 -125°; C8-C9-C10-O11 -115°; C9-C10-O12-H28 -177° | 0.13 |
| 3 | C1-C2-C5-C6 -8°; C8-C9-C10-O11 -100°; C9-C10-O12-H28 9° | 2.41 |

## CC(C)(C)C1=CCC[C@H]1Cl

| conformer | shape | energy above the lowest (kcal/mol) |
| --- | --- | --- |
| 1 | C1-C2-C5-C6 -5° | 0.00 |
| 2 | C1-C2-C5-C6 14° | 1.40 |

## CC(C)(C)C1=CCC[C@H]1OC(F)(F)F

| conformer | shape | energy above the lowest (kcal/mol) |
| --- | --- | --- |
| 1 | C1-C2-C5-C6 116°; C8-C9-O10-C11 -96°; C9-O10-C11-F12 -63° | 0.00 |
| 2 | C1-C2-C5-C6 14°; C8-C9-O10-C11 -87°; C9-O10-C11-F12 57° | 0.32 |
| 3 | C1-C2-C5-C6 -5°; C8-C9-O10-C11 54°; C9-O10-C11-F12 -66° | 3.22 |
| 4 | C1-C2-C5-C6 7°; C8-C9-O10-C11 39°; C9-O10-C11-F12 -80° | 3.93 |

## CC(C)(C)C1=CCC[C@H]1S(C)(=O)=O

| conformer | shape | energy above the lowest (kcal/mol) |
| --- | --- | --- |
| 1 | C1-C2-C5-C6 149°; C8-C9-S10-C11 68° | 0.00 |
| 2 | C1-C2-C5-C6 -82°; C8-C9-S10-C11 -68° | 0.67 |
| 3 | C1-C2-C5-C6 8°; C8-C9-S10-C11 -54° | 1.85 |

## CC(C)C1=CCC[C@H]1CC(=O)O

| conformer | shape | energy above the lowest (kcal/mol) |
| --- | --- | --- |
| 1 | C1-C2-C4-C5 116°; C7-C8-C9-C10 -65°; C8-C9-C10-O11 -16°; C9-C10-O12-H28 178° | 0.00 |
| 2 | C1-C2-C4-C5 -7°; C7-C8-C9-C10 -59°; C8-C9-C10-O11 109°; C9-C10-O12-H28 179° | 0.38 |
| 3 | C1-C2-C4-C5 -2°; C7-C8-C9-C10 -168°; C8-C9-C10-O11 31°; C9-C10-O12-H28 -177° | 0.72 |
| 4 | C1-C2-C4-C5 119°; C7-C8-C9-C10 63°; C8-C9-C10-O11 -76°; C9-C10-O12-H28 -177° | 0.74 |
| 5 | C1-C2-C4-C5 -92°; C7-C8-C9-C10 -67°; C8-C9-C10-O11 -14°; C9-C10-O12-H28 178° | 1.45 |

## CC(C)C1=CCC[C@H]1O

| conformer | shape | energy above the lowest (kcal/mol) |
| --- | --- | --- |
| 1 | C1-C2-C4-C5 -10°; C7-C8-O9-H23 68° | 0.00 |
| 2 | C1-C2-C4-C5 -117°; C7-C8-O9-H23 71° | 0.76 |
| 3 | C1-C2-C4-C5 -110°; C7-C8-O9-H23 -67° | 1.53 |